Calculated conformers of O=[N+]([O-])[C@@H](O)[C@@H](O)COC(F)(F)F (isolated molecules, atoms numbered as in the SMILES, hydrogens last, machine-learned potential, ±0.004 eV):

{"conformer": "1", "shape": "O1-N2-C4-O5 -21°; N2-C4-O5-H15 59°; N2-C4-C6-O7 -178°; C4-C6-O7-H17 50°; C4-C6-C8-O9 -57°; hydrogen bond O5-H···O9 2.12 Å", "relative_energy_ev": 0.000}
{"conformer": "2", "shape": "O1-N2-C4-O5 160°; N2-C4-O5-H15 71°; N2-C4-C6-O7 -67°; C4-C6-O7-H17 -176°; C4-C6-C8-O9 174°", "relative_energy_ev": 0.002}
{"conformer": "3", "shape": "O1-N2-C4-O5 -42°; N2-C4-O5-H15 80°; N2-C4-C6-O7 -77°; C4-C6-O7-H17 79°; C4-C6-C8-O9 -77°; hydrogen bond O5-H···O7 2.16 Å", "relative_energy_ev": 0.015}
{"conformer": "4", "shape": "O1-N2-C4-O5 160°; N2-C4-O5-H15 71°; N2-C4-C6-O7 -68°; C4-C6-O7-H17 -176°; C4-C6-C8-O9 177°", "relative_energy_ev": 0.033}